## Computed electron affinities of radicals (isolated molecules, 298.15 K, ±0.5 kcal/mol)

radical,anion,electron affinity (kcal/mol)
[NH]C(=O)C1CC(C(=O)O)OC1=O,[NH-]C(=O)C1CC(C(=O)O)OC1=O,84.4
NC(=O)[C]1CC(C(=O)O)OC1=O,NC(=O)[C-]1CC(C(=O)O)OC1=O,74.0
NC(=O)C1C[C](C(=O)O)OC1=O,NC(=O)C1C[C-](C(=O)O)OC1=O,47.5
NC(=O)C1CC(C([O])=O)OC1=O,NC(=O)C1CC(C(=O)[O-])OC1=O,99.3